## Conformers (computed, isolated molecules, atoms numbered as in the SMILES, hydrogens last, from a machine-learned potential, ±0.1 kcal/mol)

### CSCC(=O)/N=C/c1cccs1

conformer	shape	ΔE (kcal/mol)
1	C1-S2-C3-C4 -70°; S2-C3-C4-O5 94°; C3-C4-N6-C7 130°; N6-C7-C8-C9 179°	0.00
2	C1-S2-C3-C4 69°; S2-C3-C4-O5 -99°; C3-C4-N6-C7 -142°; N6-C7-C8-C9 179°	0.02
3	C1-S2-C3-C4 -88°; S2-C3-C4-O5 -116°; C3-C4-N6-C7 -138°; N6-C7-C8-C9 -178°	0.57
4	C1-S2-C3-C4 68°; S2-C3-C4-O5 -12°; C3-C4-N6-C7 -147°; N6-C7-C8-C9 -180°	1.29
5	C1-S2-C3-C4 -69°; S2-C3-C4-O5 99°; C3-C4-N6-C7 141°; N6-C7-C8-C9 1°	1.48

### CSCC(=O)/N=C\c1cccs1

conformer	shape	ΔE (kcal/mol)
1	C1-S2-C3-C4 -73°; S2-C3-C4-O5 107°; C3-C4-N6-C7 107°; N6-C7-C8-C9 32°	0.00
2	C1-S2-C3-C4 71°; S2-C3-C4-O5 -23°; C3-C4-N6-C7 -94°; N6-C7-C8-C9 -3°	0.61
3	C1-S2-C3-C4 -64°; S2-C3-C4-O5 95°; C3-C4-N6-C7 -92°; N6-C7-C8-C9 -14°	1.24
4	C1-S2-C3-C4 -91°; S2-C3-C4-O5 -135°; C3-C4-N6-C7 -108°; N6-C7-C8-C9 -15°	1.25

### C[Si](C)(C)/C=N/C(=O)CBr

conformer	shape	ΔE (kcal/mol)
1	C1-Si2-C5-N6 117°; C5-N6-C7-O8 -64°; N6-C7-C9-Br10 -69°	0.00
2	C1-Si2-C5-N6 120°; C5-N6-C7-O8 -60°; N6-C7-C9-Br10 -67°	0.01
3	C1-Si2-C5-N6 125°; C5-N6-C7-O8 47°; N6-C7-C9-Br10 176°	1.42

### C[Si](C)(C)/C=N\C(=O)CBr

conformer	shape	ΔE (kcal/mol)
1	C1-Si2-C5-N6 -32°; C5-N6-C7-O8 -59°; N6-C7-C9-Br10 -54°	0.00
2	C1-Si2-C5-N6 -156°; C5-N6-C7-O8 -64°; N6-C7-C9-Br10 -170°	0.98
3	C1-Si2-C5-N6 153°; C5-N6-C7-O8 60°; N6-C7-C9-Br10 -87°	1.89